Calculated forces (eV/Å, ±0.009) and positions (Å), distorted molecules. Atoms in the order of the SMILES, hydrogens last

C#C[C@H](NC(N)=O)C(=O)O

Energy above the relaxed shape: 7.912 eV

Forces:
C1 9.272 6.270 0.850
C2 -19.275 -12.806 -1.280
C3 10.676 13.177 2.558
N4 -1.486 2.368 -1.690
C5 0.181 -2.169 -4.143
N6 22.815 -1.665 15.072
O7 0.811 0.806 2.872
C8 12.237 -9.453 -4.801
O9 -4.639 3.941 2.755
O10 -1.069 0.470 3.330
H11 -3.258 -2.627 -0.256
H12 -0.571 -1.451 -1.713
H13 0.011 -0.525 1.518
H14 -21.366 5.342 -12.854
H15 -2.148 -3.484 -1.010
H16 -2.193 1.806 -1.206

Positions:
C1 -2.489 -1.877 0.386
C2 -1.399 -1.185 0.495
C3 -0.437 -0.452 0.571
N4 -0.299 0.590 -0.436
C5 0.501 1.724 -0.249
N6 0.639 2.421 -1.493
O7 1.286 1.851 0.621
C8 0.752 -1.140 0.417
O9 1.539 -1.456 -0.643
O10 1.192 -2.028 1.364
H11 -3.245 -2.501 0.339
H12 -0.280 0.189 1.592
H13 -0.486 0.435 -1.446
H14 -0.002 2.582 -1.878
H15 1.244 3.375 -1.257
H16 2.089 -2.503 1.307

COc1cncs1

Energy above the relaxed shape: 0.235 eV

Forces:
C1 -0.722 -0.018 0.107
O2 -1.077 0.003 -0.523
C3 -0.746 -0.704 1.541
C4 2.401 0.534 -0.912
N5 -2.194 1.620 -3.085
C6 0.073 -1.429 2.492
S7 0.457 -0.082 0.156
H8 0.211 0.044 0.453
H9 0.292 -0.103 0.037
H10 0.659 -0.081 -0.073
H11 -0.253 0.220 -0.311
H12 0.901 -0.003 0.114

Positions:
C1 -2.095 -0.144 -0.014
O2 -1.049 -0.557 0.877
C3 0.172 -0.250 0.429
C4 0.565 0.412 -0.647
N5 1.982 0.537 -0.694
C6 2.550 0.018 0.275
S7 1.473 -0.733 1.442
H8 -2.016 -0.604 -1.013
H9 -2.122 0.945 -0.127
H10 -3.060 -0.432 0.434
H11 -0.023 0.800 -1.442
H12 3.593 -0.003 0.439